# Reaction enthalpies from bond strengths, calculated (gas phase, 298.15 K, bond dissociation enthalpies in kJ/mol, from a machine-learned potential, ±2 kJ/mol)

O=Cc1cccc(O)n1 + N → NC(=O)c1cccc(O)n1 + [H][H]
Broken: C-H in O=Cc1cccc(O)n1 390, N-H in N 449
Formed: C-N in NC(=O)c1cccc(O)n1 435, H-H in [H][H] 435
ΔH = 839 - 870 = -31 kJ/mol